# Computed heats of reaction (gas phase, 298.15 K, ±0.04 eV)

reaction	type	ΔH (eV)	ΔG (eV)
O=C(OCCCO)OCc1ccc(Cl)cc1 → C=CCOC(=O)OCc1ccc(Cl)cc1 + O	loss of water	0.583	0.025